## Reaction enthalpies from bond strengths, computed (isolated molecules, 298.15 K, bond dissociation enthalpies in kJ/mol, from a machine-learned potential, ±2 kJ/mol)

CN(CC1CCC1)C(=O)Cc1cccs1 + hydrogen ([H][H]) → O=CCc1cccs1 + CNCC1CCC1; broken C-N in CN(CC1CCC1)C(=O)Cc1cccs1 386.3, H-H in hydrogen ([H][H]) 435.4; formed C-H in O=CCc1cccs1 374.8, N-H in CNCC1CCC1 392.3; ΔH 821.7 - 767.1 = 54.6 kJ/mol

CN(CC=O)C(=O)CC#N + methane (C) → propanal (CCC=O) + CNC(=O)CC#N; broken C-N in CN(CC=O)C(=O)CC#N 347.4, C-H in methane (C) 438.0; formed C-C in propanal (CCC=O) 349.2, N-H in CNC(=O)CC#N 459.3; ΔH 785.4 - 808.5 = -23.1 kJ/mol